Conformers (computed, gas phase, atoms numbered as in the SMILES, hydrogens last, ±0.1 kcal/mol)

**NC[C@H]1CO[C@@H](Cc2ccccc2)C1**

conformer: shape, ΔE (kcal/mol)
1: H15-N1-C2-C3 -162°; N1-C2-C3-C4 -173°; O5-C6-C7-C8 64°; C6-C7-C8-C9 98°, 0.00
2: H15-N1-C2-C3 67°; N1-C2-C3-C4 62°; O5-C6-C7-C8 64°; C6-C7-C8-C9 -75°, 0.58
3: H15-N1-C2-C3 -175°; N1-C2-C3-C4 180°; O5-C6-C7-C8 65°; C6-C7-C8-C9 -75°, 0.63
4: H15-N1-C2-C3 -68°; N1-C2-C3-C4 66°; O5-C6-C7-C8 64°; C6-C7-C8-C9 -75°, 0.73
5: H15-N1-C2-C3 66°; N1-C2-C3-C4 60°; O5-C6-C7-C8 -177°; C6-C7-C8-C9 -102°, 1.03

**CON/C(=N\c1cnno1)OCCc1ncsn1**

1: C1-O2-N3-C4 100°; O2-N3-C4-N5 167°; C4-N5-C6-C7 176°; N3-C4-O11-C12 -168°; C4-O11-C12-C13 93°, 0.00
2: C1-O2-N3-C4 -101°; O2-N3-C4-N5 -163°; C4-N5-C6-C7 -174°; N3-C4-O11-C12 171°; C4-O11-C12-C13 -79°, 0.56
3: C1-O2-N3-C4 -102°; O2-N3-C4-N5 -159°; C4-N5-C6-C7 -179°; N3-C4-O11-C12 174°; C4-O11-C12-C13 -172°, 0.74
4: C1-O2-N3-C4 -102°; O2-N3-C4-N5 -155°; C4-N5-C6-C7 -180°; N3-C4-O11-C12 -178°; C4-O11-C12-C13 -180°, 0.93
5: C1-O2-N3-C4 -104°; O2-N3-C4-N5 -158°; C4-N5-C6-C7 -180°; N3-C4-O11-C12 179°; C4-O11-C12-C13 172°, 1.72